## Tautomers (calculated, isolated molecules, 298.15 K, ±2 kJ/mol)

{"tautomer_a": "CC(C)=C1NC=C(C(C)(C)C)N1", "tautomer_b": "CC(C)c1nc(C(C)(C)C)c[nH]1", "delta_h_a_to_b_kj_per_mol": -118.2, "delta_g_a_to_b_kj_per_mol": -111.7}
{"tautomer_a": "CC(C)c1ncc(C(C)(C)C)[nH]1", "tautomer_b": "CC(C)c1nc(C(C)(C)C)c[nH]1", "delta_h_a_to_b_kj_per_mol": -6.5, "delta_g_a_to_b_kj_per_mol": -6.6}